Computed deprotonation enthalpies (isolated molecules, 298.15 K, ±0.02 eV):

**COC(=O)C1CCCC(CN)N1**

| ion formed | atom | deprotonation enthalpy (eV) |
| --- | --- | --- |
| COC(=O)[C-]1CCCC(CN)N1 | C | 16.029 |
| COC(=O)C1CCCC(CN)[N-]1 | N | 16.458 |
| COC(=O)C1CCCC(C[NH-])N1 | N | 16.852 |

**COC(=O)C1CCCC(CO)N1**

| ion formed | atom | deprotonation enthalpy (eV) |
| --- | --- | --- |
| COC(=O)[C-]1CCCC(CO)N1 | C | 15.847 |
| COC(=O)C1CCCC(C[O-])N1 | O | 16.035 |
| COC(=O)C1CCCC(CO)[N-]1 | N | 16.146 |

**COC(=O)C1CCCC(N(C)C)N1**

| ion formed | atom | deprotonation enthalpy (eV) |
| --- | --- | --- |
| COC(=O)[C-]1CCCC(N(C)C)N1 | C | 15.980 |
| COC(=O)C1CCCC(N(C)C)[N-]1 | N | 16.403 |

**COC(=O)C1CCCC(O)N1**

| ion formed | atom | deprotonation enthalpy (eV) |
| --- | --- | --- |
| COC(=O)[C-]1CCCC(O)N1 | C | 15.815 |
| COC(=O)C1CCCC([O-])N1 | O | 15.968 |
| COC(=O)C1CCCC(O)[N-]1 | N | 16.311 |

**COC(=O)C1CCCC(OC(C)=O)N1**

| ion formed | atom | deprotonation enthalpy (eV) |
| --- | --- | --- |
| [CH2-]C(=O)OC1CCCC(C(=O)OC)N1 | C | 15.800 |
| COC(=O)[C-]1CCCC(OC(C)=O)N1 | C | 16.001 |

**COC(=O)C1CCCC(S(C)(=O)=O)N1**

| ion formed | atom | deprotonation enthalpy (eV) |
| --- | --- | --- |
| COC(=O)[C-]1CCCC(S(C)(=O)=O)N1 | C | 15.666 |
| [CH2-]S(=O)(=O)C1CCCC(C(=O)OC)N1 | C | 15.825 |
| COC(=O)C1CCC[C-](S(C)(=O)=O)N1 | C | 15.982 |

**COC(=O)C1CCCC(SC)N1**

| ion formed | atom | deprotonation enthalpy (eV) |
| --- | --- | --- |
| COC(=O)[C-]1CCCC(SC)N1 | C | 15.858 |

**COC(=O)C1CCCC([N+](=O)[O-])N1**

| ion formed | atom | deprotonation enthalpy (eV) |
| --- | --- | --- |
| COC(=O)C1CCC[C-]([N+](=O)[O-])N1 | C | 15.349 |
| COC(=O)[C-]1CCCC([N+](=O)[O-])N1 | C | 15.769 |

**COC(=O)C1CCCC(c2ccccc2)N1**

| ion formed | atom | deprotonation enthalpy (eV) |
| --- | --- | --- |
| COC(=O)[C-]1CCCC(c2ccccc2)N1 | C | 15.932 |
| COC(=O)C1CCCC(c2ccccc2)[N-]1 | N | 16.332 |

**COC(=O)C1CCCCN1**

| ion formed | atom | deprotonation enthalpy (eV) |
| --- | --- | --- |
| COC(=O)[C-]1CCCCN1 | C | 16.077 |
| COC(=O)C1CCCC[N-]1 | N | 16.590 |

**COC1CCCC(C(C)(C)C)N1**

| ion formed | atom | deprotonation enthalpy (eV) |
| --- | --- | --- |
| COC1CCCC(C(C)(C)C)[N-]1 | N | 16.366 |